Calculated bond dissociation enthalpies (isolated molecules, 298.15 K, from a machine-learned potential, ±0.02 eV)

**Nc1c[nH]cn1**

{"bond": "C-N", "radicals_formed": "[NH2] (amino radical) + [c]1c[nH]cn1", "bond_dissociation_enthalpy_ev": 4.692}
{"bond": "N-H", "radicals_formed": "[NH]c1c[nH]cn1 + [H] (hydrogen atom)", "bond_dissociation_enthalpy_ev": 3.760}
{"bond": "C-H", "radicals_formed": "Nc1[c][nH]cn1 + [H] (hydrogen atom)", "bond_dissociation_enthalpy_ev": 4.877}
{"bond": "N-H", "radicals_formed": "NC1=C[N]C=N1 + [H] (hydrogen atom)", "bond_dissociation_enthalpy_ev": 3.561}
{"bond": "C-H", "radicals_formed": "Nc1c[nH][c]n1 + [H] (hydrogen atom)", "bond_dissociation_enthalpy_ev": 5.083}

**Nc1nc(C(F)(F)F)c[nH]1**

{"bond": "C-N", "radicals_formed": "[NH2] (amino radical) + FC(F)(F)c1c[nH][c]n1", "bond_dissociation_enthalpy_ev": 4.841}
{"bond": "C-C", "radicals_formed": "Nc1n[c]c[nH]1 + F[C](F)F", "bond_dissociation_enthalpy_ev": 5.051}
{"bond": "C-F", "radicals_formed": "Nc1nc([C](F)F)c[nH]1 + [F] (fluorine atom)", "bond_dissociation_enthalpy_ev": 5.265}
{"bond": "N-H", "radicals_formed": "[NH]c1nc(C(F)(F)F)c[nH]1 + [H] (hydrogen atom)", "bond_dissociation_enthalpy_ev": 3.762}
{"bond": "C-H", "radicals_formed": "Nc1nc(C(F)(F)F)[c][nH]1 + [H] (hydrogen atom)", "bond_dissociation_enthalpy_ev": 5.278}
{"bond": "N-H", "radicals_formed": "NC1=NC(C(F)(F)F)=C[N]1 + [H] (hydrogen atom)", "bond_dissociation_enthalpy_ev": 3.604}

**Nc1nc(C=O)c[nH]1**

{"bond": "C-N", "radicals_formed": "[NH2] (amino radical) + O=Cc1c[nH][c]n1", "bond_dissociation_enthalpy_ev": 4.806}
{"bond": "C-C", "radicals_formed": "Nc1n[c]c[nH]1 + [CH]=O (formyl radical)", "bond_dissociation_enthalpy_ev": 4.593}
{"bond": "N-H", "radicals_formed": "[NH]c1nc(C=O)c[nH]1 + [H] (hydrogen atom)", "bond_dissociation_enthalpy_ev": 3.721}
{"bond": "C-H", "radicals_formed": "Nc1nc([C]=O)c[nH]1 + [H] (hydrogen atom)", "bond_dissociation_enthalpy_ev": 3.977}
{"bond": "C-H", "radicals_formed": "Nc1nc(C=O)[c][nH]1 + [H] (hydrogen atom)", "bond_dissociation_enthalpy_ev": 5.271}
{"bond": "N-H", "radicals_formed": "NC1=NC(C=O)=C[N]1 + [H] (hydrogen atom)", "bond_dissociation_enthalpy_ev": 3.533}

**Nc1nc(Cc2ccccc2)c[nH]1**

{"bond": "C-N", "radicals_formed": "[NH2] (amino radical) + [c]1nc(Cc2ccccc2)c[nH]1", "bond_dissociation_enthalpy_ev": 4.759}
{"bond": "C-C", "radicals_formed": "Nc1n[c]c[nH]1 + [CH2]c1ccccc1 (benzyl radical)", "bond_dissociation_enthalpy_ev": 4.240}
{"bond": "C-C", "radicals_formed": "[CH2]c1c[nH]c(N)n1 + [c]1ccccc1 (phenyl radical)", "bond_dissociation_enthalpy_ev": 3.951}
{"bond": "N-H", "radicals_formed": "[NH]c1nc(Cc2ccccc2)c[nH]1 + [H] (hydrogen atom)", "bond_dissociation_enthalpy_ev": 3.603}
{"bond": "C-H", "radicals_formed": "Nc1nc([CH]c2ccccc2)c[nH]1 + [H] (hydrogen atom)", "bond_dissociation_enthalpy_ev": 3.554}
{"bond": "C-H", "radicals_formed": "Nc1nc(Cc2[c]cccc2)c[nH]1 + [H] (hydrogen atom)", "bond_dissociation_enthalpy_ev": 4.891}
{"bond": "C-H", "radicals_formed": "Nc1nc(Cc2c[c]ccc2)c[nH]1 + [H] (hydrogen atom)", "bond_dissociation_enthalpy_ev": 4.875}
{"bond": "C-H", "radicals_formed": "Nc1nc(Cc2cc[c]cc2)c[nH]1 + [H] (hydrogen atom)", "bond_dissociation_enthalpy_ev": 4.890}
{"bond": "C-H", "radicals_formed": "Nc1nc(Cc2ccccc2)[c][nH]1 + [H] (hydrogen atom)", "bond_dissociation_enthalpy_ev": 5.208}
{"bond": "N-H", "radicals_formed": "NC1=NC(Cc2ccccc2)=C[N]1 + [H] (hydrogen atom)", "bond_dissociation_enthalpy_ev": 3.446}

**Nc1nc(F)c[nH]1**

{"bond": "C-N", "radicals_formed": "[NH2] (amino radical) + Fc1c[nH][c]n1", "bond_dissociation_enthalpy_ev": 4.814}
{"bond": "C-F", "radicals_formed": "Nc1n[c]c[nH]1 + [F] (fluorine atom)", "bond_dissociation_enthalpy_ev": 5.627}
{"bond": "N-H", "radicals_formed": "[NH]c1nc(F)c[nH]1 + [H] (hydrogen atom)", "bond_dissociation_enthalpy_ev": 3.562}
{"bond": "C-H", "radicals_formed": "Nc1nc(F)[c][nH]1 + [H] (hydrogen atom)", "bond_dissociation_enthalpy_ev": 5.023}
{"bond": "N-H", "radicals_formed": "NC1=NC(F)=C[N]1 + [H] (hydrogen atom)", "bond_dissociation_enthalpy_ev": 3.334}

**Nc1nc(S)c[nH]1**

{"bond": "C-N", "radicals_formed": "[NH2] (amino radical) + Sc1c[nH][c]n1", "bond_dissociation_enthalpy_ev": 4.782}
{"bond": "C-S", "radicals_formed": "Nc1n[c]c[nH]1 + [SH] (sulfanyl radical)", "bond_dissociation_enthalpy_ev": 4.029}
{"bond": "N-H", "radicals_formed": "[NH]c1nc(S)c[nH]1 + [H] (hydrogen atom)", "bond_dissociation_enthalpy_ev": 3.583}
{"bond": "S-H", "radicals_formed": "Nc1nc([S])c[nH]1 + [H] (hydrogen atom)", "bond_dissociation_enthalpy_ev": 3.297}
{"bond": "C-H", "radicals_formed": "Nc1nc(S)[c][nH]1 + [H] (hydrogen atom)", "bond_dissociation_enthalpy_ev": 4.942}
{"bond": "N-H", "radicals_formed": "NC1=NC(S)=C[N]1 + [H] (hydrogen atom)", "bond_dissociation_enthalpy_ev": 3.288}

**Nc1ncc[nH]1**

{"bond": "C-N", "radicals_formed": "[NH2] (amino radical) + [c]1ncc[nH]1", "bond_dissociation_enthalpy_ev": 4.767}
{"bond": "N-H", "radicals_formed": "[NH]c1ncc[nH]1 + [H] (hydrogen atom)", "bond_dissociation_enthalpy_ev": 3.636}
{"bond": "C-H", "radicals_formed": "Nc1n[c]c[nH]1 + [H] (hydrogen atom)", "bond_dissociation_enthalpy_ev": 5.106}
{"bond": "C-H", "radicals_formed": "Nc1nc[c][nH]1 + [H] (hydrogen atom)", "bond_dissociation_enthalpy_ev": 5.210}
{"bond": "N-H", "radicals_formed": "NC1=NC=C[N]1 + [H] (hydrogen atom)", "bond_dissociation_enthalpy_ev": 3.478}

**O=C(O)c1c[nH]c(-c2ccccc2)n1**

{"bond": "C-O", "radicals_formed": "O=[C]c1c[nH]c(-c2ccccc2)n1 + [OH] (hydroxyl radical)", "bond_dissociation_enthalpy_ev": 4.810}
{"bond": "C-C", "radicals_formed": "O=[C]O + [c]1c[nH]c(-c2ccccc2)n1", "bond_dissociation_enthalpy_ev": 4.906}
{"bond": "C-C", "radicals_formed": "O=C(O)c1c[nH][c]n1 + [c]1ccccc1 (phenyl radical)", "bond_dissociation_enthalpy_ev": 5.457}
{"bond": "O-H", "radicals_formed": "[O]C(=O)c1c[nH]c(-c2ccccc2)n1 + [H] (hydrogen atom)", "bond_dissociation_enthalpy_ev": 4.820}
{"bond": "C-H", "radicals_formed": "O=C(O)c1[c][nH]c(-c2ccccc2)n1 + [H] (hydrogen atom)", "bond_dissociation_enthalpy_ev": 5.308}
{"bond": "N-H", "radicals_formed": "O=C(O)C1=C[N]C(c2ccccc2)=N1 + [H] (hydrogen atom)", "bond_dissociation_enthalpy_ev": 3.966}
{"bond": "C-H", "radicals_formed": "O=C(O)c1c[nH]c(-c2[c]cccc2)n1 + [H] (hydrogen atom)", "bond_dissociation_enthalpy_ev": 4.899}
{"bond": "C-H", "radicals_formed": "O=C(O)c1c[nH]c(-c2c[c]ccc2)n1 + [H] (hydrogen atom)", "bond_dissociation_enthalpy_ev": 4.903}
{"bond": "C-H", "radicals_formed": "O=C(O)c1c[nH]c(-c2cc[c]cc2)n1 + [H] (hydrogen atom)", "bond_dissociation_enthalpy_ev": 4.912}